## Computed enthalpies of isomers (gas phase, 298.15 K)

### C16H21NO2 (±0.3 kcal/mol)

isomer,enthalpy above the lowest of these (kcal/mol)
O=C(c1cccnc1)[C@@H]1CCCC[C@@H]2CCOC[C@H]21,0.0
O=C(c1cccnc1)[C@@H]1CCCC[C@H]2CCOC[C@H]21,1.2
O=C(c1cccnc1)[C@@H]1CCCC[C@@H]2CCOC[C@@H]21,2.7
O=C(c1cccnc1)[C@@H]1CCCC[C@H]2CCOC[C@@H]21,3.5

### C9H13NO3S (±0.6 kcal/mol)

isomer,enthalpy above the lowest of these (kcal/mol)
CCc1cccc(S(N)(=O)=O)c1CO,0.0
CCc1cccc(S(=O)(=O)NCO)c1,0.1
CN(C)COC(=O)OCc1cccs1,3.9
CS(=O)(=O)C[C@@H](CO)c1ccncc1,6.5
CCO[C@@H]1CO[C@@H]2O[C@H](C#N)S[C@@H]2C1,30.8
CN(/C=C/c1ccco1)CS(C)(=O)=O,34.3

### C4H5ClO2 (±0.17 kcal/mol)

isomer,enthalpy above the lowest of these (kcal/mol)
CC(=O)[C@@H]1O[C@H]1Cl,0.0
CC(=O)[C@@H]1O[C@@H]1Cl,0.4